## Calculated enthalpies of isomers (gas phase, 298.15 K)

### C12H15F3N2O (±0.03 eV)

| isomer | enthalpy above the lowest of these (eV) |
| --- | --- |
| CC(=O)Nc1ccc(C(F)(F)F)c(C(C)(C)C)n1 | 0.000 |
| CN(Cc1ccc(C(F)(F)F)cc1)C(=O)CCN | 0.445 |
| CN(C)CC(=N)OCc1ccc(C(F)(F)F)cc1 | 1.561 |

### C4H8O2 (±0.013 eV)

| isomer | enthalpy above the lowest of these (eV) |
| --- | --- |
| CC(C)C(=O)O | 0.000 |
| C/C=C/C(O)O | 1.254 |
| C=C(O)CCO | 1.374 |
| OCC[C@H]1CO1 | 2.153 |